Enthalpies of isomers (calculated, isolated molecules, 298.15 K, from a machine-learned potential, ±0.2 kcal/mol)

**C9H11N5S**

isomer                                      relative enthalpy (kcal/mol)
C(#C[C@@H]1C[C@@H]2NCS[C@@H]2N1)c1ncn[nH]1  0.0
C(#C[C@@H]1C[C@H]2NCS[C@H]2N1)c1ncn[nH]1    0.6
C(#C[C@@H]1C[C@@H]2NCS[C@H]2N1)c1ncn[nH]1   13.1
C(#C[C@@H]1C[C@H]2NCS[C@@H]2N1)c1ncn[nH]1   13.5

**C8H11NO3**

isomer                    relative enthalpy (kcal/mol)
C=C(C)/C=N/C(=O)CCC(=O)O  0.0
C=C(C)/C=N\C(=O)CCC(=O)O  3.1

**C5H5BrN2O**

isomer                   relative enthalpy (kcal/mol)
CC(=O)c1nc(Br)c[nH]1     0.0
COc1nccc(Br)n1           9.0
COc1ncc(Br)cn1           12.0
OCc1nccnc1Br             13.6
CC(=O)c1cc(Br)n[nH]1     13.8
OCc1cnc(Br)nc1           14.5
N#C[C@@H]1CC(=O)N(Br)C1  21.8
COc1cnc(Br)nc1           21.9